Geometry and vibrations, computed (gas phase, Å, at the energy minimum)

C#CC/C(=C/P(C)C)C1CC1, C10H15P:

Frequencies (harmonic, cm-1): 37, 54, 64, 94, 130, 156, 184, 203, 213, 230, 261, 299, 316, 326, 377, 405, 547, 639, 648, 657, 686, 710, 728, 785, 802, 827, 832, 847, 893, 923, 936, 938, 966, 971, 986, 1055, 1089, 1098, 1134, 1161, 1203, 1218, 1232, 1306, 1312, 1326, 1335, 1422, 1466, 1468, 1469, 1473, 1478, 1484, 1515, 1664, 2173, 3028, 3032, 3033, 3091, 3113, 3117, 3118, 3127, 3140, 3141, 3144, 3148, 3228, 3242, 3464
Zero-point energy: 137.1 kcal/mol
Entropy at 298.15 K (vibrations below 60 cm^-1 counted as 60): 483.8 J/(mol K)
Rotational constants (GHz): 1.305, 0.612, 0.501

26
C#CC/C(=C/P(C)C)C1CC1
C 3.057 -0.707 2.416
C 2.696 -0.721 1.266
C 2.230 -0.724 -0.122
C 0.838 -0.141 -0.254
C -0.165 -0.892 -0.734
P -1.910 -0.427 -0.946
C -2.379 -0.025 0.787
C -2.605 -2.127 -1.037
C 0.710 1.269 0.200
C -0.099 2.278 -0.563
C 1.402 2.348 -0.595
H 3.384 -0.702 3.426
H 2.246 -1.744 -0.506
H 2.929 -0.134 -0.720
H 0.079 -1.902 -1.055
H -3.464 0.057 0.842
H -2.038 -0.793 1.482
H -1.948 0.932 1.072
H -2.292 -2.600 -1.967
H -2.288 -2.745 -0.196
H -3.692 -2.065 -1.043
H 0.756 1.401 1.274
H -0.598 1.946 -1.461
H -0.631 3.028 0.004
H 1.895 3.140 -0.054
H 1.885 2.050 -1.515

C#CC/C(=C\P(C)C)C1CC1, C10H15P:

Frequencies (harmonic, cm-1): 20, 42, 60, 83, 125, 132, 198, 202, 217, 232, 253, 292, 331, 351, 377, 453, 495, 638, 646, 650, 690, 724, 740, 780, 808, 826, 837, 858, 897, 918, 925, 944, 968, 970, 985, 1050, 1079, 1088, 1140, 1165, 1204, 1231, 1247, 1291, 1314, 1327, 1334, 1423, 1466, 1467, 1471, 1474, 1477, 1481, 1515, 1674, 2173, 3023, 3025, 3035, 3099, 3105, 3111, 3112, 3128, 3130, 3142, 3153, 3158, 3231, 3245, 3464
Zero-point energy: 137.1 kcal/mol
Entropy at 298.15 K (vibrations below 60 cm^-1 counted as 60): 486.5 J/(mol K)
Rotational constants (GHz): 1.119, 0.623, 0.463

26
C#CC/C(=C\P(C)C)C1CC1
C -1.588 1.165 3.471
C -0.804 1.267 2.561
C 0.132 1.366 1.441
C -0.357 0.593 0.234
C 0.300 -0.461 -0.271
P 1.854 -1.151 0.365
C 1.300 -2.889 0.597
C 2.735 -1.358 -1.236
C -1.617 1.122 -0.348
C -2.037 0.840 -1.756
C -1.532 2.210 -1.394
H -2.272 1.078 4.278
H 0.237 2.418 1.164
H 1.110 1.002 1.753
H -0.138 -0.967 -1.129
H 2.167 -3.519 0.798
H 0.783 -3.269 -0.286
H 0.631 -2.946 1.454
H 3.034 -0.384 -1.617
H 2.110 -1.856 -1.980
H 3.635 -1.952 -1.076
H -2.414 1.247 0.374
H -3.092 0.722 -1.946
H -1.395 0.225 -2.368
H -2.238 3.024 -1.342
H -0.544 2.474 -1.741